Isomers (calculated, gas phase, 298.15 K)

C16H20 (±0.011 eV):

isomer	ΔH relative to the lowest isomer listed (eV)
C(=C\[C@@]12CCCC[C@H]1CC2)/c1ccccc1	0.452
C(=C\[C@@]12CCCC[C@@H]1CC2)/c1ccccc1	0.000
C(=C/[C@@]12CCCC[C@@H]1CC2)/c1ccccc1	0.269
C(=C/[C@@]12CCCC[C@H]1CC2)/c1ccccc1	0.525

C10H13NO2 (±0.01 eV):

isomer	ΔH relative to the lowest isomer listed (eV)
CC(=O)N/C=C/C=C\C=C\[C@@H]1CO1	0.064
CC(=O)N/C=C/C=C/C=C/[C@@H]1CO1	0.000
CC(=O)N\C=C/C=C/C=C/[C@@H]1CO1	0.020
CC(=O)N/C=C/C=C/C=C\[C@@H]1CO1	0.058

C8H6F3NO2 (±0.03 eV):

isomer	ΔH relative to the lowest isomer listed (eV)
O=NOCc1ccc(C(F)(F)F)cc1	3.677
CC(=O)Oc1cccc(C(F)(F)F)n1	0.837
CC(=O)Oc1cnccc1C(F)(F)F	1.105
O=C(O)Nc1ccc(C(F)(F)F)cc1	0.000
COC(=O)c1ccc(C(F)(F)F)nc1	1.017
NC(=O)c1cccc(OC(F)(F)F)c1	0.540